Computed conformers (isolated molecules, atoms numbered as in the SMILES, hydrogens last, machine-learned potential, ±0.4 kJ/mol):

N#CC[C@H](C=O)/C=C/c1ccc(C#N)cc1:

conformer	shape	energy above the lowest (kJ/mol)
1	C2-C3-C4-C5 -174°; C3-C4-C5-O6 -5°; C3-C4-C7-C8 -122°; C7-C8-C9-C10 -166°	0.00
2	C2-C3-C4-C5 74°; C3-C4-C5-O6 6°; C3-C4-C7-C8 -128°; C7-C8-C9-C10 -10°	2.14
3	C2-C3-C4-C5 -171°; C3-C4-C5-O6 1°; C3-C4-C7-C8 1°; C7-C8-C9-C10 -21°	3.32
4	C2-C3-C4-C5 -69°; C3-C4-C5-O6 -17°; C3-C4-C7-C8 -128°; C7-C8-C9-C10 14°	3.98
5	C2-C3-C4-C5 65°; C3-C4-C5-O6 115°; C3-C4-C7-C8 -127°; C7-C8-C9-C10 165°	7.36

N#CC[C@H](C=O)/C=C\c1ccc(C#N)cc1:

conformer	shape	energy above the lowest (kJ/mol)
1	C2-C3-C4-C5 -174°; C3-C4-C5-O6 -4°; C3-C4-C7-C8 -126°; C7-C8-C9-C10 54°	0.00
2	C2-C3-C4-C5 63°; C3-C4-C5-O6 130°; C3-C4-C7-C8 -133°; C7-C8-C9-C10 -40°	6.32
3	C2-C3-C4-C5 179°; C3-C4-C5-O6 130°; C3-C4-C7-C8 -136°; C7-C8-C9-C10 141°	8.84

N#CC[C@H](C=O)/C=C/c1ccc(Cl)cc1:

conformer	shape	energy above the lowest (kJ/mol)
1	C2-C3-C4-C5 -174°; C3-C4-C5-O6 -7°; C3-C4-C7-C8 -121°; C7-C8-C9-C10 -162°	0.00
2	C2-C3-C4-C5 74°; C3-C4-C5-O6 6°; C3-C4-C7-C8 -127°; C7-C8-C9-C10 -9°	2.14
3	C2-C3-C4-C5 -69°; C3-C4-C5-O6 -17°; C3-C4-C7-C8 -128°; C7-C8-C9-C10 -167°	3.39
4	C2-C3-C4-C5 69°; C3-C4-C5-O6 6°; C3-C4-C7-C8 88°; C7-C8-C9-C10 -22°	5.48

N#CC/C=C\[C@H](C#N)C=O:

conformer	shape	energy above the lowest (kJ/mol)
1	C2-C3-C4-C5 131°; C4-C5-C6-C7 -162°; C5-C6-C9-O10 -96°	0.00
2	C2-C3-C4-C5 -134°; C4-C5-C6-C7 -162°; C5-C6-C9-O10 -102°	1.67
3	C2-C3-C4-C5 -133°; C4-C5-C6-C7 -59°; C5-C6-C9-O10 -14°	1.79
4	C2-C3-C4-C5 143°; C4-C5-C6-C7 53°; C5-C6-C9-O10 113°	2.54
5	C2-C3-C4-C5 61°; C4-C5-C6-C7 30°; C5-C6-C9-O10 -92°	3.04

16
N#CC/C=C\[C@H](C#N)C=O conformer 1, 0.00 kJ/mol
N 1.4264 -0.2832 3.8292
C 0.8234 0.0499 2.9014
C 0.0825 0.4758 1.7117
C 1.0054 0.6770 0.5418
C 0.8300 0.1837 -0.6841
C -0.3518 -0.6735 -1.0940
C -0.0718 -1.3961 -2.3340
N 0.1297 -1.9317 -3.3383
C -1.5669 0.2411 -1.2818
O -2.3707 0.4126 -0.4053
H -0.4236 1.4142 1.9469
H -0.7021 -0.2475 1.5014
H 1.8803 1.2856 0.7285
H 1.5452 0.4212 -1.4591
H -0.6047 -1.3915 -0.3144
H -1.6312 0.7623 -2.2497

16
N#CC/C=C\[C@H](C#N)C=O conformer 2, 1.67 kJ/mol
N -0.7895 -0.3093 -3.8514
C -0.2353 -0.4954 -2.8546
C 0.4433 -0.7544 -1.5828
C -0.5473 -1.1363 -0.5155
C -0.5720 -0.6573 0.7278
C 0.3951 0.3855 1.2564
C 0.4052 0.3925 2.7187
N 0.3784 0.4274 3.8738
C -0.0361 1.7596 0.7334
O 0.5243 2.2930 -0.1857
H 1.1486 -1.5722 -1.7450
H 1.0125 0.1341 -1.3163
H -1.2883 -1.8730 -0.7966
H -1.3316 -1.0035 1.4144
H 1.4078 0.2056 0.8979
H -0.9152 2.2036 1.2255

16
N#CC/C=C\[C@H](C#N)C=O conformer 3, 1.79 kJ/mol
N -1.0231 -3.9577 -0.6995
C -0.6556 -3.0032 -0.1616
C -0.2098 -1.7790 0.5079
C -1.1736 -0.6485 0.2685
C -0.8403 0.5870 -0.0978
C 0.5703 1.0631 -0.3455
C 1.4365 0.9106 0.8271
N 2.1154 0.7945 1.7560
C 0.6247 2.5213 -0.8165
O -0.3423 3.1189 -1.1987
H 0.7945 -1.5439 0.1596
H -0.1304 -1.9856 1.5771
H -2.2195 -0.8776 0.4235
H -1.6070 1.3348 -0.2416
H 1.0334 0.4885 -1.1574
H 1.6269 2.9767 -0.8010

16
N#CC/C=C\[C@H](C#N)C=O conformer 4, 2.54 kJ/mol
N -2.0321 1.1514 -3.0628
C -1.1586 0.8712 -2.3599
C -0.0673 0.5472 -1.4399
C -0.2357 1.2869 -0.1385
C 0.0485 0.8123 1.0746
C 0.5689 -0.5875 1.3569
C 1.7521 -0.9107 0.5603
N 2.6862 -1.1276 -0.0847
C -0.5645 -1.5846 1.1224
O -0.5717 -2.4019 0.2431
H 0.8757 0.8360 -1.9095
H -0.0344 -0.5325 -1.3062
H -0.5978 2.3038 -0.2161
H -0.1004 1.4502 1.9338
H 0.8433 -0.6501 2.4112
H -1.4123 -1.4637 1.8153